# Bond strengths, calculated (gas phase, 298.15 K, from a machine-learned potential, ±2 kJ/mol)

## tert-butylcyclohexane (CC(C)(C)C1CCCCC1)

| bond | radicals formed | bond dissociation enthalpy (kJ/mol) |
| --- | --- | --- |
| C-H | [CH2]C(C)(C)C1CCCCC1 + hydrogen atom ([H]) | 425 |
| C-H | CC(C)(C)C1CC[CH]CC1 + hydrogen atom ([H]) | 414 |
| C-H | CC(C)(C)C1C[CH]CCC1 + hydrogen atom ([H]) | 414 |
| C-H | CC(C)(C)C1[CH]CCCC1 + hydrogen atom ([H]) | 411 |
| C-H | CC(C)(C)[C]1CCCCC1 + hydrogen atom ([H]) | 407 |
| C-C | methyl radical ([CH3]) + C[C](C)C1CCCCC1 | 357 |
| C-C | tert-butyl radical (C[C](C)C) + [CH]1CCCCC1 | 347 |

## Oc1cccc(OCF)c1

| bond | radicals formed | bond dissociation enthalpy (kJ/mol) |
| --- | --- | --- |
| C-F | [CH2]Oc1cccc(O)c1 + fluorine atom ([F]) | 483 |
| C-H | Oc1[c]c(OCF)ccc1 + hydrogen atom ([H]) | 479 |
| C-H | Oc1cc[c]c(OCF)c1 + hydrogen atom ([H]) | 479 |
| C-H | Oc1[c]ccc(OCF)c1 + hydrogen atom ([H]) | 478 |
| C-H | Oc1c[c]cc(OCF)c1 + hydrogen atom ([H]) | 472 |
| C-O | hydroxyl radical ([OH]) + FCOc1c[c]ccc1 | 467 |
| C-H | Oc1cccc(O[CH]F)c1 + hydrogen atom ([H]) | 419 |
| C-O | Oc1c[c]ccc1 + [O]CF | 412 |
| O-H | [O]c1cccc(OCF)c1 + hydrogen atom ([H]) | 366 |
| C-O | [O]c1cccc(O)c1 + [CH2]F | 305 |

## C#CC=COC(C=C)CC(=O)O

| bond | radicals formed | bond dissociation enthalpy (kJ/mol) |
| --- | --- | --- |
| C-C | [C]#C + [CH]=COC(C=C)CC(=O)O | 584 |
| C-H | [C]#CC=COC(C=C)CC(=O)O + hydrogen atom ([H]) | 523 |
| C-H | [CH]=CC(CC(=O)O)OC=CC#C + hydrogen atom ([H]) | 467 |
| O-H | C#CC=COC(C=C)CC([O])=O + hydrogen atom ([H]) | 461 |
| C-O | C#CC=COC(C=C)C[C]=O + hydroxyl radical ([OH]) | 460 |
| C-H | C#CC=[C]OC(C=C)CC(=O)O + hydrogen atom ([H]) | 460 |
| C-H | C#CC=COC([C]=C)CC(=O)O + hydrogen atom ([H]) | 456 |
| C-O | [CH]=CC#C + C=CC([O])CC(=O)O | 435 |
| C-H | C#C[C]=COC(C=C)CC(=O)O + hydrogen atom ([H]) | 430 |
| C-C | C#CC=CO[CH]CC(=O)O + vinyl radical ([CH]=C) | 413 |
| C-H | C#CC=COC([CH]C(=O)O)C=C + hydrogen atom ([H]) | 404 |
| C-C | C#CC=COC([CH2])C=C + O=[C]O | 392 |
| C-H | C#CC=CO[C](C=C)CC(=O)O + hydrogen atom ([H]) | 351 |
| C-C | C#CC=CO[CH]C=C + [CH2]C(=O)O | 293 |
| C-O | C#CC=C[O] + C=C[CH]CC(=O)O | 187 |

## CN(C)CNC(=O)c1cccc(S)c1

| bond | radicals formed | bond dissociation enthalpy (kJ/mol) |
| --- | --- | --- |
| C-H | CN(C)CNC(=O)c1cc[c]c(S)c1 + hydrogen atom ([H]) | 474 |
| C-H | CN(C)CNC(=O)c1c[c]cc(S)c1 + hydrogen atom ([H]) | 472 |
| C-H | CN(C)CNC(=O)c1[c]c(S)ccc1 + hydrogen atom ([H]) | 466 |
| C-H | CN(C)CNC(=O)c1[c]ccc(S)c1 + hydrogen atom ([H]) | 465 |
| N-H | CN(C)C[N]C(=O)c1cccc(S)c1 + hydrogen atom ([H]) | 446 |
| C-C | CN(C)CN[C]=O + Sc1c[c]ccc1 | 420 |
| C-N | CN(C)C[NH] + O=[C]c1cccc(S)c1 | 406 |
| C-H | [CH2]N(C)CNC(=O)c1cccc(S)c1 + hydrogen atom ([H]) | 391 |
| C-H | CN(C)[CH]NC(=O)c1cccc(S)c1 + hydrogen atom ([H]) | 386 |
| C-N | [CH2]N(C)C + [NH]C(=O)c1cccc(S)c1 | 373 |
| C-S | CN(C)CNC(=O)c1c[c]ccc1 + sulfanyl radical ([SH]) | 367 |
| S-H | CN(C)CNC(=O)c1cccc([S])c1 + hydrogen atom ([H]) | 337 |
| C-N | methyl radical ([CH3]) + C[N]CNC(=O)c1cccc(S)c1 | 332 |
| C-N | C[N]C + [CH2]NC(=O)c1cccc(S)c1 | 316 |

## CC(=O)NCC=CS

| bond | radicals formed | bond dissociation enthalpy (kJ/mol) |
| --- | --- | --- |
| C-H | CC(=O)NC[C]=CS + hydrogen atom ([H]) | 453 |
| N-H | CC(=O)[N]CC=CS + hydrogen atom ([H]) | 452 |
| C-H | CC(=O)NCC=[C]S + hydrogen atom ([H]) | 439 |
| C-H | [CH2]C(=O)NCC=CS + hydrogen atom ([H]) | 413 |
| C-N | acetyl radical (C[C]=O) + [NH]CC=CS | 410 |
| C-C | [CH2]NC(C)=O + [CH]=CS | 400 |
| C-C | methyl radical ([CH3]) + O=[C]NCC=CS | 374 |
| C-S | [CH]=CCNC(C)=O + sulfanyl radical ([SH]) | 368 |
| S-H | CC(=O)NCC=C[S] + hydrogen atom ([H]) | 340 |
| C-H | CC(=O)N[CH]C=CS + hydrogen atom ([H]) | 334 |
| C-N | CC([NH])=O + [CH2]C=CS | 332 |